## Reaction enthalpies from bond strengths (computed, gas phase, 298.15 K, bond dissociation enthalpies in kcal/mol, from a machine-learned potential, ±0.6 kcal/mol)

CCC=CCCc1ccccc1 + BrBr (bromine) -> Br (hydrogen bromide) + CC(Br)C=CCCc1ccccc1; broken H-C in CCC=CCCc1ccccc1 85.2, Br-Br in BrBr (bromine) 46.0; formed H-Br in Br (hydrogen bromide) 87.2, C-Br in CC(Br)C=CCCc1ccccc1 57.8; ΔH 131.2 - 145.0 = -13.8 kcal/mol